Electron affinities of radicals, calculated (isolated molecules, 298.15 K, machine-learned potential, ±0.5 kcal/mol)

radical	anion	electron affinity (kcal/mol)
Cc1coc([S])n1	Cc1coc([S-])n1	61.2
[CH2]C(=O)C(C)CCCC	[CH2-]C(=O)C(C)CCCC	44.9
NC1=C(NO)[N]C=C1	Nc1cc[n-]c1NO	42.3
Nc1cc[nH]c1[N]O	Nc1cc[nH]c1[N-]O	13.7
Nc1cc[nH]c1N[O]	Nc1cc[nH]c1N[O-]	18.9